Bonds broken and formed, calculated (isolated molecules, 298.15 K, bond dissociation enthalpies in kcal/mol, ±0.5 kcal/mol)

CCCOC(=O)C(N)C(C)C + hydrogen chloride (Cl) -> NCl + CCCOC(=O)CC(C)C; broken N-C in CCCOC(=O)C(N)C(C)C 80.7, Cl-H in hydrogen chloride (Cl) 103.0; formed N-Cl in NCl 61.3, C-H in CCCOC(=O)CC(C)C 94.4; ΔH 183.7 - 155.7 = 28.0 kcal/mol

CCCOC(=O)C(N)C=O + methane (C) -> CC(=O)C(N)C=O + 1-propanol (CCCO); broken C-O in CCCOC(=O)C(N)C=O 100.9, C-H in methane (C) 104.7; formed C-C in CC(=O)C(N)C=O 85.8, O-H in 1-propanol (CCCO) 104.6; ΔH 205.6 - 190.4 = 15.2 kcal/mol